## Reaction enthalpies from bond strengths (calculated, isolated molecules, 298.15 K, bond dissociation enthalpies in kcal/mol, ±0.6 kcal/mol)

CC(C)CNC(=O)c1cccc(O)c1 + F → O=C(NCF)c1cccc(O)c1 + CCC: ΔH 11.3 kcal/mol
  broken: C-C in CC(C)CNC(=O)c1cccc(O)c1 81.9, F-H in F 136.3
  formed: C-F in O=C(NCF)c1cccc(O)c1 108.5, C-H in CCC 98.4